## Calculated bond strengths of COc1nnccc1O (isolated molecules, 298.15 K, ±0.5 kcal/mol)

bond: radicals formed, bond dissociation enthalpy (kcal/mol)
C-O: [CH3] + [O]c1nnccc1O, 70.0
O-H: COc1nnccc1[O] + [H], 93.0
C-H: [CH2]Oc1nnccc1O + [H], 99.6
C-O: C[O] + Oc1[c]nncc1, 105.3
C-H: COc1nn[c]cc1O + [H], 109.4
C-O: COc1[c]ccnn1 + [OH], 114.1
C-H: COc1nnc[c]c1O + [H], 114.3